## Electron affinities of radicals, calculated (isolated molecules, 298.15 K, machine-learned potential, ±0.5 kcal/mol)

| radical | anion | electron affinity (kcal/mol) |
| --- | --- | --- |
| CC(C)(C)[C](N)C(=O)OCN | CC(C)(C)[C-](N)C(=O)OCN | 19.6 |
| CC(C)(C)C([NH])C(=O)OCN | CC(C)(C)C([NH-])C(=O)OCN | 31.7 |
| CN(C)[C]1C(=O)NC1CO | CN(C)[C-]1C(=O)NC1CO | 32.9 |
| O=C([CH]C1CC1)NCC(F)(F)F | O=C([CH-]C1CC1)NCC(F)(F)F | 38.5 |
| CN(C)C1C(=O)NC1C[O] | CN(C)C1C(=O)NC1C[O-] | 57.7 |
| C#Cc1cccc(C(=O)[CH]C=O)c1 | C#Cc1cccc(C(=O)[CH-]C=O)c1 | 72.4 |
| O=C(CC1CC1)[N]CC(F)(F)F | O=C(CC1CC1)[N-]CC(F)(F)F | 75.8 |
| [C]#CC1CN(Cl)CCO1 | [C-]#CC1CN(Cl)CCO1 | 77.2 |
| [C]#Cc1cccc(C(=O)CC=O)c1 | [C-]#Cc1cccc(C(=O)CC=O)c1 | 83.3 |